## Electron affinities of radicals, computed (gas phase, 298.15 K, machine-learned potential, ±0.5 kcal/mol)

radical	anion	electron affinity (kcal/mol)
[O]Cc1ccno1	[O-]Cc1ccno1	57.1
[O]Cc1cc(OC(F)(F)F)on1	[O-]Cc1cc(OC(F)(F)F)on1	59.5
[O]c1cc(-c2ccccc2)no1	[O-]c1cc(-c2ccccc2)no1	65.1
[O]c1cc(C(F)(F)F)no1	[O-]c1cc(C(F)(F)F)no1	75.4